Conformers, calculated (gas phase, atoms numbered as in the SMILES, hydrogens last, ±0.4 kJ/mol)

N#C[C@](O)(CCl)[C@H]1CO1

conformer,shape,relative energy (kJ/mol)
1,C2-C3-O4-H10 81°; C2-C3-C5-Cl6 -62°; C2-C3-C7-C8 -158°; hydrogen bond O4-H···O9 2.11 Å,0.0
2,C2-C3-O4-H10 -71°; C2-C3-C5-Cl6 66°; C2-C3-C7-C8 -15°,1.2
3,C2-C3-O4-H10 -162°; C2-C3-C5-Cl6 174°; C2-C3-C7-C8 -15°,5.8
4,C2-C3-O4-H10 -70°; C2-C3-C5-Cl6 63°; C2-C3-C7-C8 69°,6.7
5,C2-C3-O4-H10 -68°; C2-C3-C5-Cl6 178°; C2-C3-C7-C8 -18°,10.7

N#C[C@](O)(CCl)[C@@H]1CO1

conformer,shape,relative energy (kJ/mol)
1,C2-C3-O4-H10 153°; C2-C3-C5-Cl6 -58°; C2-C3-C7-C8 -83°; hydrogen bond O4-H···O9 2.05 Å,0.0
2,C2-C3-O4-H10 -77°; C2-C3-C5-Cl6 67°; C2-C3-C7-C8 -109°,2.2
3,C2-C3-O4-H10 160°; C2-C3-C5-Cl6 62°; C2-C3-C7-C8 -87°; hydrogen bond O4-H···O9 2.15 Å,7.7
4,C2-C3-O4-H10 -68°; C2-C3-C5-Cl6 67°; C2-C3-C7-C8 31°,7.8
5,C2-C3-O4-H10 -168°; C2-C3-C5-Cl6 175°; C2-C3-C7-C8 27°,12.8

N#C[C@](O)(CCl)CC1CC1

conformer,shape,relative energy (kJ/mol)
1,C2-C3-O4-H11 -68°; C2-C3-C5-Cl6 65°; C2-C3-C7-C8 59°; C3-C7-C8-C9 160°,0.0
2,C2-C3-O4-H11 -67°; C2-C3-C5-Cl6 66°; C2-C3-C7-C8 -59°; C3-C7-C8-C9 89°,0.7
3,C2-C3-O4-H11 -70°; C2-C3-C5-Cl6 64°; C2-C3-C7-C8 178°; C3-C7-C8-C9 -164°,2.0
4,C2-C3-O4-H11 -169°; C2-C3-C5-Cl6 175°; C2-C3-C7-C8 58°; C3-C7-C8-C9 159°,2.6
5,C2-C3-O4-H11 78°; C2-C3-C5-Cl6 -60°; C2-C3-C7-C8 -63°; C3-C7-C8-C9 -156°,2.9